# Reaction thermochemistry (computed, isolated molecules, 298.15 K, ±0.03 eV)

reaction: type | heat of reaction (eV)
- COCCC(N=O)SC + C = CCOC + CSC(C)N=O: exchange of groups with methane | 0.110
- CC1CCCC1ON=O + ClCl = CC1CCCC1(Cl)ON=O + Cl: chlorination of a saturated carbon | -1.383
- CC(F)C#N + ClCl = N#CC(F)CCl + Cl: chlorination of a saturated carbon | -1.041
- C=CC(=C)OC(C)=O + Br = C=CC(C)(Br)OC(C)=O: addition of hydrogen bromide to the C=C bond | -0.619